# Bond strengths, calculated (isolated molecules, 298.15 K, some bonds left out, machine-learned potential, ±0.6 kcal/mol)

## S=C(CC1CC1)c1ccc(Cl)cc1

bond	radicals formed	bond dissociation enthalpy (kcal/mol)
C-H	S=C([CH]C1CC1)c1ccc(Cl)cc1 + [H]	78.7
C-C	S=[C]c1ccc(Cl)cc1 + [CH2]C1CC1	80.1
C-C	[CH2]C(=S)c1ccc(Cl)cc1 + [CH]1CC1	81.6
C-Cl	S=C(CC1CC1)c1cc[c]cc1 + [Cl]	97.1
C-C	S=[C]CC1CC1 + Clc1cc[c]cc1	100.2
C-H	S=C(C[C]1CC1)c1ccc(Cl)cc1 + [H]	106.2
C-H	S=C(CC1[CH]C1)c1ccc(Cl)cc1 + [H]	109.0
C-H	S=C(CC1CC1)c1[c]cc(Cl)cc1 + [H]	111.3
C-H	S=C(CC1CC1)c1c[c]c(Cl)cc1 + [H]	114.5

## O=C(OO)C1CCCC(CO)C1

bond	radicals formed	bond dissociation enthalpy (kcal/mol)
O-O	[O]C(=O)C1CCCC(CO)C1 + [OH]	46.1
C-O	O=[C]C1CCCC(CO)C1 + [O]O	83.1
C-C	O=C(OO)C1C[CH]CCC1 + [CH2]O	86.1
C-H	O=C(OO)[C]1CCCC(CO)C1 + [H]	91.7
C-O	[CH2]C1CCCC(C(=O)OO)C1 + [OH]	94.7
C-H	O=C(OO)C1CCCC([CH]O)C1 + [H]	95.3
O-H	[O]OC(=O)C1CCCC(CO)C1 + [H]	97.5
C-H	O=C(OO)C1CCC[C](CO)C1 + [H]	98.1
C-H	O=C(OO)C1C[CH]CC(CO)C1 + [H]	99.2
C-H	O=C(OO)C1CC[CH]C(CO)C1 + [H]	99.6
C-H	O=C(OO)C1[CH]C(CO)CCC1 + [H]	100.5
C-H	O=C(OO)C1[CH]CCC(CO)C1 + [H]	100.5
O-H	[O]CC1CCCC(C(=O)OO)C1 + [H]	104.9

## NC(=O)c1cccc2ncnc(NNB(O)O)c12

bond	radicals formed	bond dissociation enthalpy (kcal/mol)
N-H	NC(=O)c1cccc2ncnc([N]NB(O)O)c12 + [H]	73.0
N-N	[NH]c1ncnc2cccc(C(N)=O)c12 + [NH]B(O)O	73.9
C-N	NC(=O)c1cccc2ncn[c]c12 + [NH]NB(O)O	80.0
N-H	NC(=O)c1cccc2ncnc(N[N]B(O)O)c12 + [H]	96.4
C-C	N[C]=O + OB(O)NNc1ncnc2ccc[c]c12	96.5
C-N	[NH2] + O=[C]c1cccc2ncnc(NNB(O)O)c12	99.4
O-H	NC(=O)c1cccc2ncnc(NNB([O])O)c12 + [H]	99.7
B-N	[NH]Nc1ncnc2cccc(C(N)=O)c12 + O[B]O	102.7
C-H	NC(=O)c1cccc2n[c]nc(NNB(O)O)c12 + [H]	108.2
C-H	NC(=O)c1[c]ccc2ncnc(NNB(O)O)c12 + [H]	111.6
C-H	NC(=O)c1c[c]cc2ncnc(NNB(O)O)c12 + [H]	113.2
N-H	[NH]C(=O)c1cccc2ncnc(NNB(O)O)c12 + [H]	113.2
C-H	NC(=O)c1cc[c]c2ncnc(NNB(O)O)c12 + [H]	115.5
B-O	NC(=O)c1cccc2ncnc(NN[B]O)c12 + [OH]	148.1

## CS(=O)(=O)c1cc(C(=O)O)cc(F)n1

bond	radicals formed	bond dissociation enthalpy (kcal/mol)
C-S	[CH3] + O=C(O)c1cc(F)nc([S](=O)=O)c1	73.8
C-S	C[S](=O)=O + O=C(O)c1c[c]nc(F)c1	76.4
C-C	CS(=O)(=O)c1c[c]cc(F)n1 + O=[C]O	104.2
C-H	[CH2]S(=O)(=O)c1cc(C(=O)O)cc(F)n1 + [H]	104.9
C-O	CS(=O)(=O)c1cc([C]=O)cc(F)n1 + [OH]	111.2
O-H	CS(=O)(=O)c1cc(C([O])=O)cc(F)n1 + [H]	111.8
C-H	CS(=O)(=O)c1cc(C(=O)O)[c]c(F)n1 + [H]	117.4
C-H	CS(=O)(=O)c1[c]c(C(=O)O)cc(F)n1 + [H]	118.5
C-F	CS(=O)(=O)c1cc(C(=O)O)c[c]n1 + [F]	126.4